Calculated proton affinities (gas phase, 298.15 K, ±0.02 eV)

COC(=O)C(=O)CCC(=O)P(C)C

ion formed,atom,proton affinity (eV)
COC(=O)C(=O)CCC(=O)[PH+](C)C,P,9.709
COC(=O)C(=O)CCC(=[OH+])P(C)C,O,9.221
COC(=[OH+])C(=O)CCC(=O)P(C)C,O,8.988
C[OH+]C(=O)C(=O)CCC(=O)P(C)C,O,8.229

COc1cc2cccc(C(N)=O)c2[nH]1

ion formed,atom,proton affinity (eV)
COc1cc2cccc(C(N)=[OH+])c2[nH]1,O,9.254
C[OH+]c1cc2cccc(C(N)=O)c2[nH]1,O,7.919

C#CCC(=O)c1cccc(Cl)c1

ion formed,atom,proton affinity (eV)
C#CCC(=[OH+])c1cccc(Cl)c1,O,8.876

O=CC1CCCC([N+](=O)[O-])O1

ion formed,atom,proton affinity (eV)
O=[N+]([O-])C1CCCC(C=[OH+])O1,O,8.254